**Computed vibrations of O[C@H](Cl)CCl, C2H4Cl2O (gas phase, harmonic)**

Vibrational wavenumbers, cm⁻¹: 110, 200, 345, 367, 470, 592, 653, 780, 932, 988, 1140, 1206, 1281, 1289, 1338, 1444, 1475, 3098, 3128, 3173, 3765
Zero-point energy: 1.722 eV
Entropy at 298.15 K (vibrations below 60 cm^-1 counted as 60): 323.8 J/(mol K)
Rotational constants (GHz): 4.656, 2.072, 1.737